Computed forces (±0.009 eV/Å), one bond to hydrogen stretched or pressed. Atoms in the order of the SMILES, hydrogens last

molecule	bond	relaxed length (Å)	length (Å)	force on H, away from its neighbour (eV/Å)	energy above the relaxed shape (eV)
C#C/C=C/[C@H]1C[C@H]1CC(=O)O	C8–H19	1.092	1.309	-3.912	0.526
OB(O)/C=C(/O)CBr	C7–H13	1.087	1.000	3.776	0.151
Cc1cccc(/C=C/Cl)c1	C3–H14	1.083	0.953	6.604	0.376
COc1ccc([C@H]2CC[C@H](Cl)C2=O)cc1	C14–H27	1.081	1.189	-2.805	0.169